# Computed enthalpies of homolysis of NCc1nc(C=O)cs1 (isolated molecules, 298.15 K, ±0.02 eV)

bond: radicals formed; enthalpy of homolysis (eV)
- C-N: [NH2] + [CH2]c1nc(C=O)cs1; 3.168
- C-C: [CH2]N + O=Cc1cs[c]n1; 4.210
- C-C: NCc1n[c]cs1 + [CH]=O; 4.350
- N-H: [NH]Cc1nc(C=O)cs1 + [H]; 4.318
- C-H: N[CH]c1nc(C=O)cs1 + [H]; 3.316
- C-H: NCc1nc([C]=O)cs1 + [H]; 3.999
- C-H: NCc1nc(C=O)[c]s1 + [H]; 5.152